**Calculated conformers (isolated molecules, atoms numbered as in the SMILES, hydrogens last, ±0.4 kJ/mol)**

N[C@@H]1O[C@@H](Cc2cncnn2)[C@@H](CCO)C[C@@H]1S(N)(=O)=O

conformer: shape | ΔE (kJ/mol)
1: H22-N1-C2-O3 -56°; O3-C4-C5-C6 -63°; C4-C5-C6-C7 115°; C4-C12-C13-C14 67°; C12-C13-C14-O15 -65°; N1 on C2 axial; C5 on C4 equatorial; C13 on C12 axial; S18 on C17 equatorial; hydrogen bond O15-H···O3 1.88 Å | 0.00
2: H22-N1-C2-O3 154°; O3-C4-C5-C6 -177°; C4-C5-C6-C7 83°; C4-C12-C13-C14 176°; C12-C13-C14-O15 53°; N1 on C2 axial; C5 on C4 equatorial; C13 on C12 axial; S18 on C17 equatorial; hydrogen bond N1-H···O21 2.17 Å | 2.24
3: H22-N1-C2-O3 -64°; O3-C4-C5-C6 -65°; C4-C5-C6-C7 100°; C4-C12-C13-C14 167°; C12-C13-C14-O15 -82°; N1 on C2 axial; C5 on C4 equatorial; C13 on C12 axial; S18 on C17 equatorial; hydrogen bond N19-H···N1 2.23 Å | 3.32
4: H22-N1-C2-O3 159°; O3-C4-C5-C6 -65°; C4-C5-C6-C7 83°; C4-C12-C13-C14 167°; C12-C13-C14-O15 -83°; N1 on C2 axial; C5 on C4 equatorial; C13 on C12 axial; S18 on C17 equatorial; hydrogen bond N1-H···O21 2.09 Å | 4.90
5: H22-N1-C2-O3 -76°; O3-C4-C5-C6 -46°; C4-C5-C6-C7 -81°; C4-C12-C13-C14 -173°; C12-C13-C14-O15 53°; N1 on C2 equatorial; C5 on C4 axial; C13 on C12 equatorial; S18 on C17 axial | 6.06

N[C@@H]1O[C@@H](Oc2ccc(C(F)(F)F)c(C=O)n2)O[C@@H]1SC(F)(F)F

1: H25-N1-C2-O3 58°; O3-C4-O5-C6 -169°; C4-O5-C6-C7 -175°; C8-C9-C10-F11 123°; C9-C14-C15-O16 -8° | 0.00
2: H25-N1-C2-O3 58°; O3-C4-O5-C6 -81°; C4-O5-C6-C7 179°; C8-C9-C10-F11 -3°; C9-C14-C15-O16 5° | 1.11
3: H25-N1-C2-O3 58°; O3-C4-O5-C6 -80°; C4-O5-C6-C7 179°; C8-C9-C10-F11 -4°; C9-C14-C15-O16 7° | 1.23
4: H25-N1-C2-O3 51°; O3-C4-O5-C6 60°; C4-O5-C6-C7 -179°; C8-C9-C10-F11 -119°; C9-C14-C15-O16 2° | 8.53
5: H25-N1-C2-O3 -69°; O3-C4-O5-C6 -75°; C4-O5-C6-C7 13°; C8-C9-C10-F11 0°; C9-C14-C15-O16 -2° | 12.43

N[C@@H]1O[C@@H](Oc2ccc(C(F)(F)F)c(C=O)n2)O[C@H]1SC(F)(F)F

1: H25-N1-C2-O3 -70°; O3-C4-O5-C6 -80°; C4-O5-C6-C7 176°; C8-C9-C10-F11 1°; C9-C14-C15-O16 176° | 0.00
2: H25-N1-C2-O3 -66°; O3-C4-O5-C6 -73°; C4-O5-C6-C7 173°; C8-C9-C10-F11 -4°; C9-C14-C15-O16 7° | 0.84
3: H25-N1-C2-O3 51°; O3-C4-O5-C6 -170°; C4-O5-C6-C7 -172°; C8-C9-C10-F11 120°; C9-C14-C15-O16 -3° | 0.96
4: H25-N1-C2-O3 51°; O3-C4-O5-C6 69°; C4-O5-C6-C7 166°; C8-C9-C10-F11 118°; C9-C14-C15-O16 -2° | 2.98